# Tautomers (calculated, gas phase, 298.15 K, ±0.014 eV)

| tautomer A | tautomer B | ΔH (A to B) (eV) | ΔG (A to B) (eV) | B at equilibrium (%) |
| --- | --- | --- | --- | --- |
| CCSSCC=O | CCSSC=CO | 0.164 | 0.203 | <1 |